**Calculated tautomers (isolated molecules, 298.15 K, ±0.4 kcal/mol)**

tautomer A            tautomer B            ΔH (A to B) (kcal/mol)  ΔG (A to B) (kcal/mol)  B at equilibrium (%)
CCCN=C(O)NCBr         CCCNC(=O)NCBr         -16.6                   -16.6                   >99
CCCNC(O)=NCBr         CCCNC(=O)NCBr         -13.9                   -13.7                   >99
COCC(C)CC(=N)O        COCC(C)CC(N)=O        -12.2                   -12.1                   >99
COCC(C)C=C(N)O        COCC(C)CC(N)=O        -22.6                   -22.3                   >99
OC(O)=Cc1cccc(CCl)c1  O=C(O)Cc1cccc(CCl)c1  -20.6                   -20.7                   >99
N#CCN=CC=C(O)O        N#CCN=CCC(=O)O        -6.8                    -8.1                    >99
N#CCNC=CC(=O)O        N#CCN=CCC(=O)O        5.5                     4.6                     <1